Calculated bonds broken and formed (isolated molecules, 298.15 K, bond dissociation enthalpies in kcal/mol, machine-learned potential, ±0.5 kcal/mol)

O=C(O)C1NCCS1 + Cl -> O=C(O)Cl + C1CSCN1: ΔH 11.6 kcal/mol
  broken: C-C in O=C(O)C1NCCS1 83.4, Cl-H in Cl 103.0
  formed: C-Cl in O=C(O)Cl 84.1, C-H in C1CSCN1 90.7

O=C(O)C1SCCC1Br + C -> CBr + O=C(O)C1CCCS1: ΔH 5.0 kcal/mol
  broken: Br-C in O=C(O)C1SCCC1Br 69.9, C-H in C 104.7
  formed: Br-C in CBr 70.2, C-H in O=C(O)C1CCCS1 99.4

O=C(O)Cc1c[nH]nn1 + [H][H] -> O + O=CCc1c[nH]nn1: ΔH 5.3 kcal/mol
  broken: O-C in O=C(O)Cc1c[nH]nn1 110.1, H-H in [H][H] 104.1
  formed: O-H in O 118.6, C-H in O=CCc1c[nH]nn1 90.3